Geometry (calculated, gas phase, Å, at the energy minimum)

14
C3H6N4O
C 0.067 -0.780 0.910
H 1.039 -0.789 1.401
N 0.129 -1.440 -1.436
C 0.673 0.426 -2.283
N 0.386 -0.853 -2.582
H -1.080 -0.057 2.545
N 0.609 0.674 -0.981
C -0.825 0.274 1.540
H 0.926 1.172 -3.013
H 0.124 1.781 0.802
O -0.184 1.519 1.677
H -1.752 0.357 0.964
N 0.268 -0.516 -0.507
H -0.381 -1.768 0.963
SMILES: OCCn1ncnn1

21
C7H12ClN
C -0.825 -2.304 -0.350
C 0.201 1.174 0.694
H 0.208 1.562 1.703
H -0.478 -2.181 -1.374
H 0.923 -0.295 -1.624
C 0.202 0.446 -1.279
N -0.199 -1.312 0.508
H -1.924 -2.221 -0.344
C -0.523 0.017 0.036
H -0.383 -2.487 2.219
H -0.444 0.755 -2.099
H 1.918 3.297 0.067
H -0.158 -0.764 2.525
H -1.738 -1.367 1.978
Cl 0.932 3.742 -2.026
C 1.695 2.677 -0.796
C -0.648 -1.488 1.877
H 2.619 2.322 -1.243
H -0.555 -3.302 -0.011
H -1.615 0.169 -0.018
C 0.792 1.562 -0.445
SMILES: CN(C)[C@H]1C=C(CCl)C1

29
C8H10N4O6S
C -3.644 -1.851 -2.266
N 2.704 -0.103 0.230
C -2.790 -0.306 -0.787
O 2.575 2.319 -0.065
N -0.431 0.240 -0.975
O -2.511 -1.095 -1.806
C -0.003 2.730 1.686
H 1.004 3.106 1.584
H 1.544 -2.567 1.378
H -3.999 -2.505 -1.475
O 3.405 -3.278 0.975
N -1.613 0.403 -0.394
H 1.903 -1.497 -1.051
C 0.343 1.076 -0.301
O 1.206 -1.825 0.856
C -0.813 3.162 2.656
H -0.475 3.906 3.362
C 2.232 -1.457 -0.008
C 3.426 -2.384 0.166
N -1.661 1.285 0.606
H -1.821 2.785 2.753
H -3.278 -2.424 -3.109
C -0.416 1.735 0.701
S 2.062 1.126 -0.645
H 2.792 0.137 1.209
H 4.299 -2.174 -0.466
H -4.441 -1.178 -2.569
O -3.834 -0.158 -0.233
O 2.235 0.791 -2.013
SMILES: C=Cc1nn(C(=O)OC)nc1S(=O)(=O)N[C@H](O)C=O